Hydrogenation of the C=C bond with [H][H] by substituent, calculated (gas phase, 298.15 K, from a machine-learned potential, ±0.6 kcal/mol):

substituent: molecule, product, reaction enthalpy (kcal/mol)
trifluoromethyl: CS(=O)(=O)C1CCC=C1C(F)(F)F, CS(=O)(=O)C1CCCC1C(F)(F)F, -31.3
H: CS(=O)(=O)C1C=CCC1, CS(=O)(=O)C1CCCC1, -27.1
cyano: CS(=O)(=O)C1CCC=C1C#N, CS(=O)(=O)C1CCCC1C#N, -25.7
4-aminophenyl: CS(=O)(=O)C1CCC=C1c1ccc(N)cc1, CS(=O)(=O)C1CCCC1c1ccc(N)cc1, -24.0
formyl: CS(=O)(=O)C1CCC=C1C=O, CS(=O)(=O)C1CCCC1C=O, -23.5